Bonds broken and formed (calculated, gas phase, 298.15 K, bond dissociation enthalpies in kcal/mol, ±0.6 kcal/mol)

COC(=O)c1cccc(C2CC2)c1C#N + hydrogen ([H][H]) -> methane (C) + N#Cc1c(C(=O)O)cccc1C1CC1; broken C-O in COC(=O)c1cccc(C2CC2)c1C#N 88.2, H-H in hydrogen ([H][H]) 104.1; formed C-H in methane (C) 104.7, O-H in N#Cc1c(C(=O)O)cccc1C1CC1 109.2; ΔH 192.3 - 213.9 = -21.6 kcal/mol

CN(CO)C(=O)CC=O + hydrogen fluoride (F) -> CN(CO)C(=O)CF + formaldehyde (C=O); broken C-C in CN(CO)C(=O)CC=O 78.9, F-H in hydrogen fluoride (F) 136.3; formed C-F in CN(CO)C(=O)CF 105.8, C-H in formaldehyde (C=O) 88.1; ΔH 215.2 - 193.9 = 21.3 kcal/mol

CCCOc1cccc(C=O)c1 + chlorine (ClCl) -> hydrogen chloride (Cl) + CC(Cl)COc1cccc(C=O)c1; broken H-C in CCCOc1cccc(C=O)c1 100.0, Cl-Cl in chlorine (ClCl) 57.8; formed H-Cl in hydrogen chloride (Cl) 103.0, C-Cl in CC(Cl)COc1cccc(C=O)c1 85.2; ΔH 157.8 - 188.2 = -30.4 kcal/mol

N#Cc1ccnc(C#N)c1 + hydrogen chloride (Cl) -> N#Cc1cc(Cl)nc(C#N)c1 + hydrogen ([H][H]); broken C-H in N#Cc1ccnc(C#N)c1 109.1, Cl-H in hydrogen chloride (Cl) 103.0; formed C-Cl in N#Cc1cc(Cl)nc(C#N)c1 92.3, H-H in hydrogen ([H][H]) 104.1; ΔH 212.1 - 196.4 = 15.7 kcal/mol